**Bond dissociation enthalpy by substituent, computed (gas phase, 298.15 K, ±3 kJ/mol)**

substituent: molecule, product, bond dissociation enthalpy (kJ/mol)
acetoxy: CC(=O)OC(O)C(=O)OCCc1ccccc1, CC(=O)OC(O)C(=O)O[CH]Cc1ccccc1 + [H], 409
carbamoyl: NC(=O)C(O)C(=O)OCCc1ccccc1, NC(=O)C(O)C(=O)O[CH]Cc1ccccc1 + [H], 413
methylthio: CSC(O)C(=O)OCCc1ccccc1, CSC(O)C(=O)O[CH]Cc1ccccc1 + [H], 413
methyl: CC(O)C(=O)OCCc1ccccc1, CC(O)C(=O)O[CH]Cc1ccccc1 + [H], 413
ethyl: CCC(O)C(=O)OCCc1ccccc1, CCC(O)C(=O)O[CH]Cc1ccccc1 + [H], 414
aminomethyl: NCC(O)C(=O)OCCc1ccccc1, NCC(O)C(=O)O[CH]Cc1ccccc1 + [H], 414
H: O=C(CO)OCCc1ccccc1, O=C(CO)O[CH]Cc1ccccc1 + [H], 414
acetamido: CC(=O)NC(O)C(=O)OCCc1ccccc1, CC(=O)NC(O)C(=O)O[CH]Cc1ccccc1 + [H], 415
trifluoromethyl: O=C(OCCc1ccccc1)C(O)C(F)(F)F, O=C(O[CH]Cc1ccccc1)C(O)C(F)(F)F + [H], 415
carboxy: O=C(O)C(O)C(=O)OCCc1ccccc1, O=C(O)C(O)C(=O)O[CH]Cc1ccccc1 + [H], 415
mercapto: O=C(OCCc1ccccc1)C(O)S, O=C(O[CH]Cc1ccccc1)C(O)S + [H], 415
cyclopropyl: O=C(OCCc1ccccc1)C(O)C1CC1, O=C(O[CH]Cc1ccccc1)C(O)C1CC1 + [H], 415
chloro: O=C(OCCc1ccccc1)C(O)Cl, O=C(O[CH]Cc1ccccc1)C(O)Cl + [H], 415
formyl: O=CC(O)C(=O)OCCc1ccccc1, O=CC(O)C(=O)O[CH]Cc1ccccc1 + [H], 416
fluoro: O=C(OCCc1ccccc1)C(O)F, O=C(O[CH]Cc1ccccc1)C(O)F + [H], 416
ethynyl: C#CC(O)C(=O)OCCc1ccccc1, C#CC(O)C(=O)O[CH]Cc1ccccc1 + [H], 417
acetyl: CC(=O)C(O)C(=O)OCCc1ccccc1, CC(=O)C(O)C(=O)O[CH]Cc1ccccc1 + [H], 417
hydroxy: O=C(OCCc1ccccc1)C(O)O, O=C(O[CH]Cc1ccccc1)C(O)O + [H], 417
cyano: N#CC(O)C(=O)OCCc1ccccc1, N#CC(O)C(=O)O[CH]Cc1ccccc1 + [H], 420
methoxycarbonyl: COC(=O)C(O)C(=O)OCCc1ccccc1, COC(=O)C(O)C(=O)O[CH]Cc1ccccc1 + [H], 421